**Bonds broken and formed (computed, gas phase, 298.15 K, bond dissociation enthalpies in kcal/mol, ±0.6 kcal/mol)**

CC(C)COc1cccc(CN)c1 + F (hydrogen fluoride) → CC(C)COc1cccc(F)c1 + CN (methylamine); broken C-C in CC(C)COc1cccc(CN)c1 95.2, F-H in F (hydrogen fluoride) 136.3; formed C-F in CC(C)COc1cccc(F)c1 126.5, C-H in CN (methylamine) 92.7; ΔH 231.5 - 219.2 = 12.3 kcal/mol

CC(C)COc1cccc([N+](=O)[O-])c1 + S (hydrogen sulfide) → O=[N+]([O-])c1cccc(OCS)c1 + CCC (propane); broken C-C in CC(C)COc1cccc([N+](=O)[O-])c1 88.1, S-H in S (hydrogen sulfide) 90.9; formed C-S in O=[N+]([O-])c1cccc(OCS)c1 72.7, C-H in CCC (propane) 98.4; ΔH 179.0 - 171.1 = 7.9 kcal/mol

CC(C)COc1ccccc1 + S (hydrogen sulfide) → CC(C)S + COc1ccccc1 (anisole); broken C-C in CC(C)COc1ccccc1 87.0, S-H in S (hydrogen sulfide) 90.9; formed C-S in CC(C)S 73.7, C-H in COc1ccccc1 (anisole) 97.5; ΔH 177.9 - 171.2 = 6.7 kcal/mol

CC(C)c1cccc(OCC#N)c1 + Br (hydrogen bromide) → CC(C)c1cccc(OCBr)c1 + C#N (hydrogen cyanide); broken C-C in CC(C)c1cccc(OCC#N)c1 113.5, Br-H in Br (hydrogen bromide) 87.2; formed C-Br in CC(C)c1cccc(OCBr)c1 68.7, C-H in C#N (hydrogen cyanide) 126.3; ΔH 200.7 - 195.0 = 5.7 kcal/mol

CC(C)c1cccc(OCC2CC2)c1 + CCl (chloromethane) → CC1CC1 (methylcyclopropane) + CC(C)c1cccc(OCCl)c1; broken C-C in CC(C)c1cccc(OCC2CC2)c1 96.9, C-Cl in CCl (chloromethane) 83.6; formed C-C in CC1CC1 (methylcyclopropane) 98.5, C-Cl in CC(C)c1cccc(OCCl)c1 82.8; ΔH 180.5 - 181.3 = -0.8 kcal/mol